Calculated geometry of C=CC[C@@H]1N[C@@H]1c1ccc(C)cc1, C12H15N (gas phase, Å, at the energy minimum)

Rotational constants (GHz): 1.624, 0.387, 0.361

28
C=CC[C@@H]1N[C@@H]1c1ccc(C)cc1 C12H15N
C 4.533 0.264 1.092
C 3.520 0.547 0.274
C 2.188 -0.136 0.309
C 1.890 -0.812 -1.003
N 1.423 0.060 -2.089
C 0.506 -0.945 -1.536
C -0.689 -0.459 -0.797
C -1.023 0.890 -0.741
C -2.142 1.309 -0.027
C -2.955 0.398 0.643
C -4.180 0.848 1.388
C -2.615 -0.954 0.582
C -1.501 -1.378 -0.129
H 5.478 0.782 1.021
H 4.437 -0.494 1.859
H 3.641 1.309 -0.488
H 2.168 -0.875 1.113
H 1.400 0.592 0.509
H 2.580 -1.602 -1.277
H 1.785 -0.255 -2.980
H 0.330 -1.829 -2.138
H -0.398 1.603 -1.259
H -2.387 2.363 0.007
H -4.299 0.297 2.319
H -4.128 1.909 1.623
H -5.078 0.683 0.791
H -3.228 -1.682 1.098
H -1.254 -2.432 -0.164